**Computed electron affinities of radicals (gas phase, 298.15 K, ±0.5 kcal/mol)**

radical,anion,electron affinity (kcal/mol)
[CH2]C(=O)NCC(O)(C#N)C(N)=O,[CH2-]C(=O)NCC(O)(C#N)C(N)=O,62.5
CC(=O)[N]CC(O)(C#N)C(N)=O,CC(=O)[N-]CC(O)(C#N)C(N)=O,88.3
CC(=O)NCC([O])(C#N)C(N)=O,CC(=O)NCC([O-])(C#N)C(N)=O,89.0
CC(=O)NCC(O)(C#N)C([NH])=O,CC(=O)NCC(O)(C#N)C([NH-])=O,92.3